Calculated bond dissociation enthalpies (isolated molecules, 298.15 K, some bonds left out, ±2 kJ/mol)

c1ccc2c(c1)CCC1CCC21:

{"bond": "C-H", "radicals_formed": "[c]1ccc2c(c1)CCC1CCC21 + hydrogen atom ([H])", "bond_dissociation_enthalpy_kj_per_mol": 471}
{"bond": "C-H", "radicals_formed": "[c]1ccc2c(c1)C1CCC1CC2 + hydrogen atom ([H])", "bond_dissociation_enthalpy_kj_per_mol": 471}
{"bond": "C-H", "radicals_formed": "[c]1cccc2c1C1CCC1CC2 + hydrogen atom ([H])", "bond_dissociation_enthalpy_kj_per_mol": 470}
{"bond": "C-H", "radicals_formed": "[c]1cccc2c1CCC1CCC21 + hydrogen atom ([H])", "bond_dissociation_enthalpy_kj_per_mol": 469}
{"bond": "C-H", "radicals_formed": "[CH]1CC2CCC2c2ccccc21 + hydrogen atom ([H])", "bond_dissociation_enthalpy_kj_per_mol": 364}
{"bond": "C-H", "radicals_formed": "[CH]1Cc2ccccc2C2CCC12 + hydrogen atom ([H])", "bond_dissociation_enthalpy_kj_per_mol": 411}
{"bond": "C-H", "radicals_formed": "c1ccc2c(c1)CC[C]1CCC12 + hydrogen atom ([H])", "bond_dissociation_enthalpy_kj_per_mol": 416}
{"bond": "C-H", "radicals_formed": "[CH]1CC2c3ccccc3CCC12 + hydrogen atom ([H])", "bond_dissociation_enthalpy_kj_per_mol": 416}
{"bond": "C-H", "radicals_formed": "[CH]1CC2CCc3ccccc3C12 + hydrogen atom ([H])", "bond_dissociation_enthalpy_kj_per_mol": 416}
{"bond": "C-H", "radicals_formed": "c1ccc2c(c1)CCC1CC[C]21 + hydrogen atom ([H])", "bond_dissociation_enthalpy_kj_per_mol": 369}

C=C(C)CPB(O)O:

{"bond": "C-C", "radicals_formed": "C=[C]CPB(O)O + methyl radical ([CH3])", "bond_dissociation_enthalpy_kj_per_mol": 414}
{"bond": "C-C", "radicals_formed": "C=[C]C + [CH2]PB(O)O", "bond_dissociation_enthalpy_kj_per_mol": 391}
{"bond": "C-P", "radicals_formed": "[CH2]C(=C)C + OB(O)[PH]", "bond_dissociation_enthalpy_kj_per_mol": 246}
{"bond": "B-P", "radicals_formed": "C=C(C)C[PH] + O[B]O", "bond_dissociation_enthalpy_kj_per_mol": 347}
{"bond": "B-O", "radicals_formed": "C=C(C)CP[B]O + hydroxyl radical ([OH])", "bond_dissociation_enthalpy_kj_per_mol": 607}
{"bond": "C-H", "radicals_formed": "[CH]=C(C)CPB(O)O + hydrogen atom ([H])", "bond_dissociation_enthalpy_kj_per_mol": 470}
{"bond": "C-H", "radicals_formed": "[CH2]C(=C)CPB(O)O + hydrogen atom ([H])", "bond_dissociation_enthalpy_kj_per_mol": 370}
{"bond": "C-H", "radicals_formed": "C=C(C)[CH]PB(O)O + hydrogen atom ([H])", "bond_dissociation_enthalpy_kj_per_mol": 354}
{"bond": "P-H", "radicals_formed": "C=C(C)C[P]B(O)O + hydrogen atom ([H])", "bond_dissociation_enthalpy_kj_per_mol": 341}
{"bond": "O-H", "radicals_formed": "C=C(C)CPB([O])O + hydrogen atom ([H])", "bond_dissociation_enthalpy_kj_per_mol": 420}

CC(C)(C)C1CCC(N)C([N+](=O)[O-])C1:

{"bond": "C-C", "radicals_formed": "methyl radical ([CH3]) + C[C](C)C1CCC(N)C([N+](=O)[O-])C1", "bond_dissociation_enthalpy_kj_per_mol": 361}
{"bond": "C-C", "radicals_formed": "tert-butyl radical (C[C](C)C) + NC1CC[CH]CC1[N+](=O)[O-]", "bond_dissociation_enthalpy_kj_per_mol": 351}
{"bond": "C-N", "radicals_formed": "CC(C)(C)C1CC[CH]C([N+](=O)[O-])C1 + amino radical ([NH2])", "bond_dissociation_enthalpy_kj_per_mol": 368}
{"bond": "C-H", "radicals_formed": "[CH2]C(C)(C)C1CCC(N)C([N+](=O)[O-])C1 + hydrogen atom ([H])", "bond_dissociation_enthalpy_kj_per_mol": 425}
{"bond": "C-H", "radicals_formed": "CC(C)(C)[C]1CCC(N)C([N+](=O)[O-])C1 + hydrogen atom ([H])", "bond_dissociation_enthalpy_kj_per_mol": 409}
{"bond": "C-H", "radicals_formed": "CC(C)(C)C1[CH]CC(N)C([N+](=O)[O-])C1 + hydrogen atom ([H])", "bond_dissociation_enthalpy_kj_per_mol": 413}
{"bond": "C-H", "radicals_formed": "CC(C)(C)C1C[CH]C(N)C([N+](=O)[O-])C1 + hydrogen atom ([H])", "bond_dissociation_enthalpy_kj_per_mol": 418}
{"bond": "C-H", "radicals_formed": "CC(C)(C)C1CC[C](N)C([N+](=O)[O-])C1 + hydrogen atom ([H])", "bond_dissociation_enthalpy_kj_per_mol": 381}
{"bond": "N-H", "radicals_formed": "CC(C)(C)C1CCC([NH])C([N+](=O)[O-])C1 + hydrogen atom ([H])", "bond_dissociation_enthalpy_kj_per_mol": 427}
{"bond": "C-H", "radicals_formed": "CC(C)(C)C1CCC(N)[C]([N+](=O)[O-])C1 + hydrogen atom ([H])", "bond_dissociation_enthalpy_kj_per_mol": 408}
{"bond": "C-H", "radicals_formed": "CC(C)(C)C1[CH]C([N+](=O)[O-])C(N)CC1 + hydrogen atom ([H])", "bond_dissociation_enthalpy_kj_per_mol": 418}
{"bond": "C-N", "radicals_formed": "CC(C)(C)C1C[CH]C(N)CC1 + O=[N+][O-]", "bond_dissociation_enthalpy_kj_per_mol": 272}

CCOc1cccc(N(C)C)c1:

{"bond": "C-C", "radicals_formed": "methyl radical ([CH3]) + [CH2]Oc1cccc(N(C)C)c1", "bond_dissociation_enthalpy_kj_per_mol": 370}
{"bond": "C-O", "radicals_formed": "ethyl radical ([CH2]C) + CN(C)c1cccc([O])c1", "bond_dissociation_enthalpy_kj_per_mol": 278}
{"bond": "C-O", "radicals_formed": "CC[O] + CN(C)c1c[c]ccc1", "bond_dissociation_enthalpy_kj_per_mol": 426}
{"bond": "C-N", "radicals_formed": "CCOc1c[c]ccc1 + C[N]C", "bond_dissociation_enthalpy_kj_per_mol": 395}
{"bond": "C-N", "radicals_formed": "CCOc1cccc([N]C)c1 + methyl radical ([CH3])", "bond_dissociation_enthalpy_kj_per_mol": 291}
{"bond": "C-H", "radicals_formed": "[CH2]COc1cccc(N(C)C)c1 + hydrogen atom ([H])", "bond_dissociation_enthalpy_kj_per_mol": 430}
{"bond": "C-H", "radicals_formed": "C[CH]Oc1cccc(N(C)C)c1 + hydrogen atom ([H])", "bond_dissociation_enthalpy_kj_per_mol": 401}
{"bond": "C-H", "radicals_formed": "CCOc1[c]ccc(N(C)C)c1 + hydrogen atom ([H])", "bond_dissociation_enthalpy_kj_per_mol": 475}
{"bond": "C-H", "radicals_formed": "CCOc1c[c]cc(N(C)C)c1 + hydrogen atom ([H])", "bond_dissociation_enthalpy_kj_per_mol": 469}
{"bond": "C-H", "radicals_formed": "CCOc1cc[c]c(N(C)C)c1 + hydrogen atom ([H])", "bond_dissociation_enthalpy_kj_per_mol": 469}
{"bond": "C-H", "radicals_formed": "[CH2]N(C)c1cccc(OCC)c1 + hydrogen atom ([H])", "bond_dissociation_enthalpy_kj_per_mol": 377}
{"bond": "C-H", "radicals_formed": "CCOc1[c]c(N(C)C)ccc1 + hydrogen atom ([H])", "bond_dissociation_enthalpy_kj_per_mol": 466}

C=CC=CC(=O)C(=O)O:

{"bond": "C-C", "radicals_formed": "vinyl radical ([CH]=C) + [CH]=CC(=O)C(=O)O", "bond_dissociation_enthalpy_kj_per_mol": 494}
{"bond": "C-C", "radicals_formed": "[CH]=CC=C + O=[C]C(=O)O", "bond_dissociation_enthalpy_kj_per_mol": 428}
{"bond": "C-C", "radicals_formed": "C=CC=C[C]=O + O=[C]O", "bond_dissociation_enthalpy_kj_per_mol": 340}
{"bond": "C-O", "radicals_formed": "C=CC=CC(=O)[C]=O + hydroxyl radical ([OH])", "bond_dissociation_enthalpy_kj_per_mol": 451}
{"bond": "C-H", "radicals_formed": "[CH]=CC=CC(=O)C(=O)O + hydrogen atom ([H])", "bond_dissociation_enthalpy_kj_per_mol": 470}
{"bond": "C-H", "radicals_formed": "C=[C]C=CC(=O)C(=O)O + hydrogen atom ([H])", "bond_dissociation_enthalpy_kj_per_mol": 402}
{"bond": "C-H", "radicals_formed": "C=C[C]=CC(=O)C(=O)O + hydrogen atom ([H])", "bond_dissociation_enthalpy_kj_per_mol": 436}
{"bond": "C-H", "radicals_formed": "C=CC=[C]C(=O)C(=O)O + hydrogen atom ([H])", "bond_dissociation_enthalpy_kj_per_mol": 472}

CC(C)(C)c1nc[nH]n1:

{"bond": "C-C", "radicals_formed": "tert-butyl radical (C[C](C)C) + [c]1nc[nH]n1", "bond_dissociation_enthalpy_kj_per_mol": 452}
{"bond": "C-H", "radicals_formed": "[CH2]C(C)(C)c1nc[nH]n1 + hydrogen atom ([H])", "bond_dissociation_enthalpy_kj_per_mol": 430}
{"bond": "C-H", "radicals_formed": "CC(C)(C)c1n[c][nH]n1 + hydrogen atom ([H])", "bond_dissociation_enthalpy_kj_per_mol": 494}
{"bond": "N-H", "radicals_formed": "CC(C)(C)C1=N[N]C=N1 + hydrogen atom ([H])", "bond_dissociation_enthalpy_kj_per_mol": 438}

N#CCC(=O)OCBr:

{"bond": "C-C", "radicals_formed": "[C]#N + [CH2]C(=O)OCBr", "bond_dissociation_enthalpy_kj_per_mol": 467}
{"bond": "C-C", "radicals_formed": "[CH2]C#N + O=[C]OCBr", "bond_dissociation_enthalpy_kj_per_mol": 347}
{"bond": "C-O", "radicals_formed": "N#CC[C]=O + [O]CBr", "bond_dissociation_enthalpy_kj_per_mol": 403}
{"bond": "C-O", "radicals_formed": "N#CCC([O])=O + [CH2]Br", "bond_dissociation_enthalpy_kj_per_mol": 368}
{"bond": "C-Br", "radicals_formed": "[CH2]OC(=O)CC#N + bromine atom ([Br])", "bond_dissociation_enthalpy_kj_per_mol": 284}
{"bond": "C-H", "radicals_formed": "N#C[CH]C(=O)OCBr + hydrogen atom ([H])", "bond_dissociation_enthalpy_kj_per_mol": 380}
{"bond": "C-H", "radicals_formed": "N#CCC(=O)O[CH]Br + hydrogen atom ([H])", "bond_dissociation_enthalpy_kj_per_mol": 418}

O=C(NCO)NCBr:

{"bond": "C-N", "radicals_formed": "O=[C]NCBr + [NH]CO", "bond_dissociation_enthalpy_kj_per_mol": 410}
{"bond": "C-N", "radicals_formed": "[NH]C(=O)NCBr + [CH2]O", "bond_dissociation_enthalpy_kj_per_mol": 397}
{"bond": "C-O", "radicals_formed": "[CH2]NC(=O)NCBr + hydroxyl radical ([OH])", "bond_dissociation_enthalpy_kj_per_mol": 394}
{"bond": "C-N", "radicals_formed": "O=[C]NCO + [NH]CBr", "bond_dissociation_enthalpy_kj_per_mol": 404}
{"bond": "C-N", "radicals_formed": "[NH]C(=O)NCO + [CH2]Br", "bond_dissociation_enthalpy_kj_per_mol": 386}
{"bond": "C-Br", "radicals_formed": "[CH2]NC(=O)NCO + bromine atom ([Br])", "bond_dissociation_enthalpy_kj_per_mol": 272}
{"bond": "N-H", "radicals_formed": "O=C([N]CO)NCBr + hydrogen atom ([H])", "bond_dissociation_enthalpy_kj_per_mol": 441}
{"bond": "C-H", "radicals_formed": "O=C(N[CH]O)NCBr + hydrogen atom ([H])", "bond_dissociation_enthalpy_kj_per_mol": 407}
{"bond": "O-H", "radicals_formed": "[O]CNC(=O)NCBr + hydrogen atom ([H])", "bond_dissociation_enthalpy_kj_per_mol": 451}
{"bond": "N-H", "radicals_formed": "O=C([N]CBr)NCO + hydrogen atom ([H])", "bond_dissociation_enthalpy_kj_per_mol": 438}
{"bond": "C-H", "radicals_formed": "O=C(N[CH]Br)NCO + hydrogen atom ([H])", "bond_dissociation_enthalpy_kj_per_mol": 405}